## Calculated conformers (isolated molecules, atoms numbered as in the SMILES, hydrogens last, machine-learned potential, ±0.1 kcal/mol)

### O/N=C/[C@]1(/C=N\C2(C(F)F)CC2)CC[C@@]2(S)NCC[C@H]12

conformer: shape | energy above the lowest (kcal/mol)
1: H21-O1-N2-C3 -175°; N2-C3-C4-C5 105°; C3-C4-C5-N6 9°; C5-N6-C7-C8 91°; N6-C7-C8-F9 -66° | 0.00
2: H21-O1-N2-C3 180°; N2-C3-C4-C5 -112°; C3-C4-C5-N6 24°; C5-N6-C7-C8 70°; N6-C7-C8-F9 65° | 0.67

### O/N=C/[C@]1(/C=N\C2(C(F)F)CC2)CC[C@@]2(S)NCC[C@@H]12

1: H21-O1-N2-C3 -178°; N2-C3-C4-C5 -138°; C3-C4-C5-N6 38°; C5-N6-C7-C8 -105°; N6-C7-C8-F9 -62° | 0.00
2: H21-O1-N2-C3 177°; N2-C3-C4-C5 115°; C3-C4-C5-N6 -19°; C5-N6-C7-C8 -74°; N6-C7-C8-F9 -67° | 1.77
3: H21-O1-N2-C3 177°; N2-C3-C4-C5 -92°; C3-C4-C5-N6 -102°; C5-N6-C7-C8 -92°; N6-C7-C8-F9 -67° | 1.90
4: H21-O1-N2-C3 -179°; N2-C3-C4-C5 -10°; C3-C4-C5-N6 -81°; C5-N6-C7-C8 -118°; N6-C7-C8-F9 -169° | 2.71

### O/N=C\[C@]1(/C=N/C2(C(F)F)CC2)CC[C@]2(S)NCC[C@H]21

1: H21-O1-N2-C3 -176°; N2-C3-C4-C5 60°; C3-C4-C5-N6 61°; C5-N6-C7-C8 -7°; N6-C7-C8-F9 71° | 0.00
2: H21-O1-N2-C3 179°; N2-C3-C4-C5 -52°; C3-C4-C5-N6 -81°; C5-N6-C7-C8 133°; N6-C7-C8-F9 -68° | 0.48
3: H21-O1-N2-C3 174°; N2-C3-C4-C5 -54°; C3-C4-C5-N6 -83°; C5-N6-C7-C8 -114°; N6-C7-C8-F9 70° | 1.02
4: H21-O1-N2-C3 171°; N2-C3-C4-C5 -52°; C3-C4-C5-N6 -72°; C5-N6-C7-C8 -115°; N6-C7-C8-F9 -172° | 1.42
5: H21-O1-N2-C3 180°; N2-C3-C4-C5 173°; C3-C4-C5-N6 -7°; C5-N6-C7-C8 -126°; N6-C7-C8-F9 -172° | 2.53

### O/N=C/[C@]1(CC[C@]23CCNCCC[C@H]2CCN3)CCCCO1

1: H23-O1-N2-C3 -180°; N2-C3-C4-C5 110°; C3-C4-C5-C6 -69°; C4-C5-C6-C7 173°; C5-C6-C7-C8 -75°; C3 on C4 axial; C5 on C4 equatorial | 0.00
2: H23-O1-N2-C3 -180°; N2-C3-C4-C5 104°; C3-C4-C5-C6 165°; C4-C5-C6-C7 169°; C5-C6-C7-C8 -174°; C3 on C4 axial; C5 on C4 equatorial | 1.00
3: H23-O1-N2-C3 -178°; N2-C3-C4-C5 79°; C3-C4-C5-C6 57°; C4-C5-C6-C7 -166°; C5-C6-C7-C8 89° | 1.29
4: H23-O1-N2-C3 179°; N2-C3-C4-C5 38°; C3-C4-C5-C6 62°; C4-C5-C6-C7 -173°; C5-C6-C7-C8 90° | 1.71
5: H23-O1-N2-C3 -176°; N2-C3-C4-C5 111°; C3-C4-C5-C6 -44°; C4-C5-C6-C7 -79°; C5-C6-C7-C8 -44°; C3 on C4 axial; C5 on C4 equatorial | 4.22

### O/N=C/[C@]1(CC[C@]23CCNCCC[C@@H]2CCN3)CCCCO1

1: H23-O1-N2-C3 -180°; N2-C3-C4-C5 98°; C3-C4-C5-C6 53°; C4-C5-C6-C7 166°; C5-C6-C7-C8 -73°; C3 on C4 axial; C5 on C4 equatorial | 0.00
2: H23-O1-N2-C3 -180°; N2-C3-C4-C5 105°; C3-C4-C5-C6 176°; C4-C5-C6-C7 -157°; C5-C6-C7-C8 -56°; C3 on C4 axial; C5 on C4 equatorial | 0.74
3: H23-O1-N2-C3 -179°; N2-C3-C4-C5 110°; C3-C4-C5-C6 -66°; C4-C5-C6-C7 -176°; C5-C6-C7-C8 -64°; C3 on C4 axial; C5 on C4 equatorial | 1.78
4: H23-O1-N2-C3 -179°; N2-C3-C4-C5 108°; C3-C4-C5-C6 176°; C4-C5-C6-C7 -160°; C5-C6-C7-C8 -174°; C3 on C4 axial; C5 on C4 equatorial | 2.00
5: H23-O1-N2-C3 -180°; N2-C3-C4-C5 -101°; C3-C4-C5-C6 -54°; C4-C5-C6-C7 -161°; C5-C6-C7-C8 -58°; C3 on C4 axial; C5 on C4 equatorial | 4.30

### O/N=C/[C@]1(Cl)[C@H](Br)[C@H](Cc2ccncc2)S[C@@H]2Nc3cnoc3[C@H]21

1: H25-O1-N2-C3 -177°; N2-C3-C4-Cl5 -120°; C6-C8-C9-C10 56°; C8-C9-C10-C11 67°; C3 on C4 equatorial; Cl5 on C4 axial; Br7 on C6 axial; C9 on C8 equatorial; N18 on C17 equatorial; C23 on C24 equatorial | 0.00
2: H25-O1-N2-C3 -178°; N2-C3-C4-Cl5 91°; C6-C8-C9-C10 168°; C8-C9-C10-C11 -74°; C3 on C4 equatorial; Cl5 on C4 axial; Br7 on C6 axial; C9 on C8 equatorial; N18 on C17 equatorial; C23 on C24 equatorial | 1.43
3: H25-O1-N2-C3 -178°; N2-C3-C4-Cl5 -121°; C6-C8-C9-C10 166°; C8-C9-C10-C11 -72°; C3 on C4 equatorial; Cl5 on C4 axial; Br7 on C6 axial; C9 on C8 equatorial; N18 on C17 equatorial; C23 on C24 equatorial | 1.53